A distorted molecule: computed positions (Å) and forces (kcal/mol/Å, ±0.2); atoms in the order of the SMILES, hydrogens last

C#C/C=N/Cc1ccco1

Energy above the relaxed shape: 155.5 kcal/mol

C1: at (2.736, 0.218, -3.620); force (-156.8, 45.5, 296.6)
C2: at (2.068, 0.297, -2.432); force (115.0, -25.9, -235.0)
C3: at (1.385, 0.759, -1.354); force (-62.7, 92.7, 93.2)
N4: at (0.017, 0.901, -1.230); force (103.6, -34.9, 8.1)
C5: at (-0.408, 1.285, 0.170); force (150.4, -82.2, 6.8)
C6: at (-0.710, -0.018, 0.951); force (-168.4, 176.1, -120.4)
C7: at (-2.086, -0.397, 1.154); force (208.9, -92.2, 68.9)
C8: at (-1.915, -1.535, 2.035); force (304.5, 231.8, -223.4)
C9: at (-0.495, -1.587, 2.026); force (-54.0, -280.1, 175.1)
O10: at (0.171, -0.756, 1.438); force (106.2, 55.5, -43.4)
H11: at (3.129, -0.064, -4.453); force (53.6, -37.4, -107.5)
H12: at (2.154, 1.430, -0.560); force (-50.5, -51.6, -38.6)
H13: at (-1.209, 1.815, -0.047); force (-87.1, 62.4, 5.0)
H14: at (0.526, 1.798, 0.650); force (-45.8, -6.8, -11.4)
H15: at (-2.858, 0.113, 0.956); force (-127.5, 86.2, -40.6)
H16: at (-2.474, -1.996, 2.487); force (-235.9, -205.5, 189.2)
H17: at (0.216, -2.541, 2.461); force (-53.6, 66.4, -22.5)